**Calculated enthalpies of isomers (isolated molecules, 298.15 K)**

C11H12O (±0.9 kJ/mol)

isomer: ΔH relative to the lowest isomer listed (kJ/mol)
- C=C[C@H]1O[C@@H]1Cc1ccccc1: 0
- C=C[C@H]1O[C@H]1Cc1ccccc1: 3

C9H17NSi (±2 kJ/mol)

- C[Si](C)(C)[C@H]1CCC[C@@H]1C#N: 0
- C[Si](C)(C)[C@H]1CC[C@@H](C#N)C1: 0
- C[Si](C)(C)C[C@H](C#N)C1CC1: 85

C4H5ClN2 (±1.4 kJ/mol)

- Cc1n[nH]cc1Cl: 0
- C[C@H]1[C@@H](Cl)N1C#N: 117

C6H10OS2 (±0.8 kJ/mol)

- CS/C=C\C(=O)CSC: 0
- CS/C=C/C(=O)CSC: 2

C5H12O3S (±1.7 kJ/mol)

- COCC(O)(O)CSC: 0
- CO[C@](O)(S)CCCO: 9
- COC[C@H](O)[C@H](O)SC: 33
- CC[C@](O)(OC)[S@](C)=O: 52
- COC(CO)(CS)OC: 57
- COC(C)(OC)[S@](C)=O: 115

C14H12O2 (±1.1 kJ/mol)

- C#CC(=O)/C(=C/C=C)c1ccc(OC)cc1: 0
- C#CC(=O)/C(=C\C=C)c1ccc(OC)cc1: 12